Computed positions (Å), molecules relaxed and distorted. Atoms in the order of the SMILES, hydrogens last

**COCSCCO**

3.183 eV higher:
{"atoms": ["C", "O", "C", "S", "C", "C", "O", "H", "H", "H", "H", "H", "H", "H", "H", "H", "H"],
 "positions": [[-2.378, 0.634, -0.204], [-1.475, -0.425, 0.149], [-0.856, -0.833, -0.926], [0.616, 0.324, -1.536], [1.846, -0.081, -0.33], [1.582, 0.325, 1.117], [0.754, -0.289, 1.85], [-2.842, 1.048, 0.805], [-3.038, 0.379, -0.811], [-1.659, 1.648, -0.531], [-0.261, -1.922, -0.665], [-1.357, -0.949, -1.82], [2.822, 0.275, -0.787], [2.046, -1.299, -0.165], [1.376, 1.436, 1.213], [2.601, 0.041, 1.575], [-0.124, -0.325, 1.436]]}

Relaxed:
{"atoms": ["C", "O", "C", "S", "C", "C", "O", "H", "H", "H", "H", "H", "H", "H", "H", "H", "H"],
 "positions": [[-2.301, 0.711, -0.145], [-1.469, -0.399, 0.151], [-0.741, -0.85, -0.969], [0.6, 0.227, -1.511], [1.907, -0.177, -0.323], [1.703, 0.339, 1.091], [0.766, -0.41, 1.83], [-2.806, 0.981, 0.777], [-3.041, 0.437, -0.901], [-1.712, 1.556, -0.505], [-0.332, -1.822, -0.7], [-1.404, -0.954, -1.832], [2.801, 0.278, -0.753], [2.051, -1.258, -0.31], [1.433, 1.4, 1.057], [2.648, 0.251, 1.628], [-0.102, -0.312, 1.415]]}

**O=C(O)[C@H]1C(=O)N[C@H]1CCl**

Relaxed:
{"atoms": ["O", "C", "O", "C", "C", "O", "N", "C", "C", "Cl", "H", "H", "H", "H", "H", "H"],
 "positions": [[1.037, -2.215, 0.333], [1.003, -1.161, 0.904], [2.036, -0.704, 1.622], [-0.206, -0.256, 0.91], [0.098, 1.244, 0.922], [0.82, 1.932, 1.605], [-0.684, 1.456, -0.164], [-0.974, 0.035, -0.41], [-0.356, -0.503, -1.676], [-1.108, 0.314, -3.075], [1.861, 0.206, 1.919], [-0.859, -0.553, 1.729], [-0.818, 2.267, -0.747], [-2.037, -0.193, -0.374], [0.71, -0.3, -1.721], [-0.526, -1.57, -1.777]]}

0.508 eV higher:
{"atoms": ["O", "C", "O", "C", "C", "O", "N", "C", "C", "Cl", "H", "H", "H", "H", "H", "H"],
 "positions": [[1.029, -2.211, 0.303], [0.977, -1.151, 0.888], [2.021, -0.701, 1.621], [-0.164, -0.227, 0.88], [0.107, 1.249, 0.935], [0.793, 1.935, 1.59], [-0.667, 1.425, -0.139], [-0.978, 0.037, -0.423], [-0.361, -0.481, -1.595], [-1.148, 0.314, -3.109], [1.859, 0.217, 1.928], [-0.831, -0.56, 1.707], [-0.853, 2.244, -0.745], [-2.061, -0.216, -0.403], [0.679, -0.321, -1.712], [-0.53, -1.59, -1.802]]}

**C=C[C@H]1N[C@@H]1[N+](=O)[O-]**

Relaxed:
{"atoms": ["C", "C", "C", "N", "C", "N", "O", "O", "H", "H", "H", "H", "H", "H"],
 "positions": [[-0.841, -1.622, 1.58], [-0.563, -0.326, 1.465], [0.339, 0.224, 0.428], [0.823, -0.691, -0.606], [-0.114, 0.33, -0.986], [0.407, 1.485, -1.741], [1.609, 1.706, -1.684], [-0.41, 2.142, -2.362], [-1.513, -1.979, 2.346], [-0.395, -2.341, 0.908], [-1.004, 0.398, 2.139], [1.016, 1.014, 0.732], [1.75, -0.398, -0.902], [-1.101, 0.059, -1.318]]}

1.301 eV higher:
{"atoms": ["C", "C", "C", "N", "C", "N", "O", "O", "H", "H", "H", "H", "H", "H"],
 "positions": [[-0.841, -1.622, 1.58], [-0.475, -0.47, 1.33], [0.339, 0.224, 0.428], [0.823, -0.691, -0.606], [-0.114, 0.33, -0.986], [0.407, 1.485, -1.741], [1.609, 1.706, -1.684], [-0.41, 2.142, -2.362], [-1.513, -1.979, 2.346], [-0.395, -2.341, 0.908], [-1.004, 0.398, 2.139], [1.016, 1.014, 0.732], [1.75, -0.398, -0.902], [-1.101, 0.059, -1.318]]}